**Enthalpies of isomers (computed, isolated molecules, 298.15 K)**

C14H21N3O (±1.2 kJ/mol):

isomer,ΔH relative to the lowest isomer listed (kJ/mol)
c1cc(OCN2CC[C@H]3CCCC[C@@H]3C2)cnn1,0.0
c1cc(OCN2CC[C@H]3CCCC[C@H]3C2)cnn1,6.5

C5H7FO3 (±0.8 kJ/mol):

isomer,ΔH relative to the lowest isomer listed (kJ/mol)
COC(=O)[C@H]1OC[C@H]1F,0.0
COC(=O)[C@H]1OC[C@@H]1F,2.3

C4H7O7P (±2 kJ/mol):

isomer,ΔH relative to the lowest isomer listed (kJ/mol)
O=C(O)CCC(=O)OP(=O)(O)O,0.0
CC(=O)OCC(=O)OP(=O)(O)O,45.5
COC(=O)CC(=O)OP(=O)(O)O,54.3

C13H20N2 (±3 kJ/mol):

isomer,ΔH relative to the lowest isomer listed (kJ/mol)
c1nc2c([nH]1)[C@H]1CCCCC[C@@H]1CCC2,0.0
c1nc2c([nH]1)[C@H]1CCCCCC[C@H]1CC2,6.0
C/N=C(\CC(C)(C)C)c1ccc(N)cc1,36.9
NCC1CCN(Cc2ccccc2)CC1,45.5
N#C/C=C\[C@H]1CN[C@@H]2CCCCC[C@H]2C1,91.5
CC(C)N1CCN(c2ccccc2)CC1,103.1
CN(C)N1CCC(c2ccccc2)CC1,148.9
CN(C)N1CC[C@H](Cc2ccccc2)C1,168.1

C9H8BrCl (±0.9 kJ/mol):

isomer,ΔH relative to the lowest isomer listed (kJ/mol)
Clc1ccc(C/C=C\Br)cc1,0.0
Clc1ccc(C/C=C/Br)cc1,2.5

C8H10O2 (±0.8 kJ/mol):

isomer,ΔH relative to the lowest isomer listed (kJ/mol)
C#CC[C@H](O)[C@@H](O)CC#C,0.0
C#CC[C@H](O)[C@H](O)CC#C,1.0